# Geometry and vibrations of CC(C)CNC(=O)NCCN, C7H17N3O, computed (isolated molecules, Å, at the energy minimum)

28
CC(C)CNC(=O)NCCN
C 1.1784 2.1115 -0.0622
H 1.5235 3.1207 0.1827
H -0.7363 2.5017 0.8431
H -0.8581 0.1744 -0.0666
H -2.2795 -2.8571 1.2438
H 0.2569 1.1451 -1.7729
C 2.3587 1.1565 0.0586
N -0.9141 -1.4465 -1.5063
N -0.4615 0.4470 0.8222
H -0.1973 -2.4731 2.0259
C -1.6475 -2.4767 -0.7682
C -1.7714 -2.0674 0.6900
H 2.7531 1.1370 1.0729
H -1.0125 -1.5854 -2.5024
C 0.6322 2.1295 -1.4854
H 1.4116 2.4043 -2.1960
C 0.0028 -0.5570 1.6198
H -2.6476 -2.5612 -1.1943
H -1.1733 -3.4612 -0.8297
H 0.0740 -1.5331 -1.2988
H 2.0568 0.1380 -0.1920
C 0.0806 1.7856 0.9524
N -0.4782 -1.8228 1.3123
H -2.3842 -1.1683 0.7628
H 3.1566 1.4446 -0.6260
O 0.7901 -0.3945 2.5390
H 0.4722 1.8650 1.9638
H -0.1861 2.8433 -1.5885

Harmonic vibrations (cm^-1): 37, 68, 84, 105, 136, 144, 206, 232, 253, 269, 286, 314, 343, 376, 394, 471, 516, 586, 597, 659, 676, 784, 807, 850, 891, 900, 918, 932, 972, 978, 1002, 1052, 1096, 1118, 1152, 1183, 1188, 1197, 1218, 1281, 1301, 1337, 1354, 1361, 1376, 1398, 1409, 1413, 1428, 1432, 1455, 1485, 1489, 1497, 1503, 1509, 1512, 1517, 1599, 1651, 1754, 3007, 3022, 3025, 3033, 3044, 3048, 3086, 3096, 3101, 3103, 3107, 3124, 3126, 3496, 3531, 3586, 3630
Zero-point energy: 665.2 kJ/mol
Entropy at 298.15 K (vibrations below 60 cm^-1 counted as 60): 467.1 J/(mol K)
Rotational constants (GHz): 1.455, 0.751, 0.581